Isomers, calculated (gas phase, 298.15 K)

C6H6F2N2OS (±2 kJ/mol):

isomer	ΔH relative to the lowest isomer listed (kJ/mol)
C[C@H](C(=O)c1ncsn1)C(F)F	70
CC(=O)NC(F)(F)c1ccsn1	10
O=C(Nc1cccs1)NC(F)F	0

C10H11NO3 (±1 kJ/mol):

isomer	ΔH relative to the lowest isomer listed (kJ/mol)
CC(=O)O[C@H]1N[C@H]1Oc1ccccc1	8
CC(=O)O[C@H]1N[C@@H]1Oc1ccccc1	0

C10H13F3O (±1 kJ/mol):

isomer	ΔH relative to the lowest isomer listed (kJ/mol)
C=CC[C@H]1CCC=C[C@H]1OC(F)(F)F	2
C=CC[C@H]1CCC=C[C@@H]1OC(F)(F)F	0

C11H11ClO2 (±1 kJ/mol):

isomer	ΔH relative to the lowest isomer listed (kJ/mol)
COC(=O)c1cccc(/C=C\CCl)c1	6
COC(=O)c1cccc(/C=C/CCl)c1	0